**Heats of reaction, computed (gas phase, 298.15 K, from a machine-learned potential, ±0.4 kcal/mol)**

reaction	heat of reaction (kcal/mol)	ΔG (kcal/mol)
NCC(=O)F + C → CC(=O)F + CN	4.0	2.1
NCC(=O)F + ClCl → NC(Cl)C(=O)F + Cl	-28.6	-27.8
NCC(=O)F + C → CCN + O=CF	10.7	9.1